# Conformers, calculated (isolated molecules, atoms numbered as in the SMILES, hydrogens last, machine-learned potential, ±0.4 kJ/mol)

## CC(=O)Nc1cc([N+](=O)[O-])nc2n[nH]cc12

| conformer | shape | energy above the lowest (kJ/mol) |
| --- | --- | --- |
| 1 | C1-C2-N4-C5 179°; C2-N4-C5-C6 179°; C6-C7-N8-O9 -174° | 0.0 |
| 2 | C1-C2-N4-C5 -175°; C2-N4-C5-C6 -3°; C6-C7-N8-O9 158° | 6.3 |
| 3 | C1-C2-N4-C5 -1°; C2-N4-C5-C6 -3°; C6-C7-N8-O9 4° | 13.0 |
| 4 | C1-C2-N4-C5 -2°; C2-N4-C5-C6 -128°; C6-C7-N8-O9 168° | 21.2 |

## CC(=O)Nc1cc2c(NC(=O)c3ccccn3)nncc2cc1Cl

| conformer | shape | energy above the lowest (kJ/mol) |
| --- | --- | --- |
| 1 | C1-C2-N4-C5 180°; C2-N4-C5-C6 6°; C7-C8-N9-C10 57°; C8-N9-C10-O11 -12°; N9-C10-C12-C13 173° | 0.0 |
| 2 | C1-C2-N4-C5 179°; C2-N4-C5-C6 -1°; C7-C8-N9-C10 -168°; C8-N9-C10-O11 -2°; N9-C10-C12-C13 178°; hydrogen bond N9-H···N17 2.03 Å | 15.6 |
| 3 | C1-C2-N4-C5 178°; C2-N4-C5-C6 -116°; C7-C8-N9-C10 -54°; C8-N9-C10-O11 15°; N9-C10-C12-C13 -177° | 17.4 |
| 4 | C1-C2-N4-C5 -176°; C2-N4-C5-C6 114°; C7-C8-N9-C10 54°; C8-N9-C10-O11 -14°; N9-C10-C12-C13 176° | 17.7 |
| 5 | C1-C2-N4-C5 -176°; C2-N4-C5-C6 -9°; C7-C8-N9-C10 55°; C8-N9-C10-O11 -179°; N9-C10-C12-C13 -149° | 23.9 |

## CC(=O)Nc1cc2c(cc1/C=C/c1ccnnn1)OC[C@@H]2C

| conformer | shape | energy above the lowest (kJ/mol) |
| --- | --- | --- |
| 1 | C1-C2-N4-C5 -178°; C2-N4-C5-C6 -27°; C9-C10-C11-C12 -28°; C11-C12-C13-C14 -177° | 0.0 |
| 2 | C1-C2-N4-C5 176°; C2-N4-C5-C6 30°; C9-C10-C11-C12 27°; C11-C12-C13-C14 176° | 0.3 |
| 3 | C1-C2-N4-C5 177°; C2-N4-C5-C6 29°; C9-C10-C11-C12 28°; C11-C12-C13-C14 176° | 0.8 |
| 4 | C1-C2-N4-C5 179°; C2-N4-C5-C6 -26°; C9-C10-C11-C12 145°; C11-C12-C13-C14 174° | 6.1 |
| 5 | C1-C2-N4-C5 179°; C2-N4-C5-C6 -19°; C9-C10-C11-C12 145°; C11-C12-C13-C14 172° | 7.1 |

## CC(=O)Nc1cc[nH]c1/C=C\C=N\OC(C)=O

| conformer | shape | energy above the lowest (kJ/mol) |
| --- | --- | --- |
| 1 | C1-C2-N4-C5 3°; C2-N4-C5-C6 100°; N8-C9-C10-C11 -2°; C10-C11-C12-N13 1°; C12-N13-O14-C15 -179°; hydrogen bond N8-H···N13 1.88 Å | 0.0 |
| 2 | C1-C2-N4-C5 -3°; C2-N4-C5-C6 -98°; N8-C9-C10-C11 1°; C10-C11-C12-N13 0°; C12-N13-O14-C15 180°; hydrogen bond N8-H···N13 1.88 Å | 0.0 |
| 3 | C1-C2-N4-C5 -179°; C2-N4-C5-C6 -1°; N8-C9-C10-C11 -1°; C10-C11-C12-N13 0°; C12-N13-O14-C15 -180°; hydrogen bond N8-H···N13 1.86 Å | 1.4 |
| 4 | C1-C2-N4-C5 176°; C2-N4-C5-C6 -12°; N8-C9-C10-C11 145°; C10-C11-C12-N13 162°; C12-N13-O14-C15 131° | 25.4 |
| 5 | C1-C2-N4-C5 -174°; C2-N4-C5-C6 -26°; N8-C9-C10-C11 145°; C10-C11-C12-N13 166°; C12-N13-O14-C15 176° | 27.2 |

## CC(=O)Nc1cc[nH]c1Cc1cnnc2ccccc12

| conformer | shape | energy above the lowest (kJ/mol) |
| --- | --- | --- |
| 1 | C1-C2-N4-C5 177°; C2-N4-C5-C6 130°; N8-C9-C10-C11 134°; C9-C10-C11-C12 121° | 0.0 |
| 2 | C1-C2-N4-C5 176°; C2-N4-C5-C6 130°; N8-C9-C10-C11 136°; C9-C10-C11-C12 123° | 0.0 |
| 3 | C1-C2-N4-C5 174°; C2-N4-C5-C6 131°; N8-C9-C10-C11 129°; C9-C10-C11-C12 -47° | 3.8 |
| 4 | C1-C2-N4-C5 -174°; C2-N4-C5-C6 127°; N8-C9-C10-C11 32°; C9-C10-C11-C12 -113° | 4.0 |
| 5 | C1-C2-N4-C5 -179°; C2-N4-C5-C6 -7°; N8-C9-C10-C11 142°; C9-C10-C11-C12 120° | 11.0 |

## CC(=O)Nc1ccc(B(O)O)nc1N[C@@H](C)OC(=O)c1nnsn1

| conformer | shape | energy above the lowest (kJ/mol) |
| --- | --- | --- |
| 1 | C1-C2-N4-C5 174°; C2-N4-C5-C6 -134°; C7-C8-B9-O10 180°; C8-B9-O10-H31 0°; C8-B9-O11-H32 180°; hydrogen bond O10-H···O19 2.06 Å; hydrogen bond N14-H···O3 1.87 Å | 0.0 |
| 2 | C1-C2-N4-C5 -178°; C2-N4-C5-C6 26°; C7-C8-B9-O10 -176°; C8-B9-O10-H31 1°; C8-B9-O11-H32 -179°; hydrogen bond N4-H···O19 2.04 Å; hydrogen bond O10-H···N12 2.24 Å | 13.0 |
| 3 | C1-C2-N4-C5 8°; C2-N4-C5-C6 96°; C7-C8-B9-O10 -21°; C8-B9-O10-H31 178°; C8-B9-O11-H32 -4° | 18.8 |
| 4 | C1-C2-N4-C5 -168°; C2-N4-C5-C6 115°; C7-C8-B9-O10 -3°; C8-B9-O10-H31 -2°; C8-B9-O11-H32 1°; hydrogen bond O11-H···N12 2.19 Å | 26.7 |
| 5 | C1-C2-N4-C5 -174°; C2-N4-C5-C6 130°; C7-C8-B9-O10 -180°; C8-B9-O10-H31 1°; C8-B9-O11-H32 0°; hydrogen bond O10-H···N12 2.21 Å; hydrogen bond N14-H···O3 1.90 Å | 33.9 |